Distorted molecules: calculated positions (Å) and forces (eV/Å, ±0.009); atoms in the order of the SMILES, hydrogens last

C[S@](=O)/C=C/C=C\C=C/c1ccncc1:

Energy above the relaxed shape: 0.17 eV

| atom | x (Å) | y (Å) | z (Å) | Fx (eV/Å) | Fy (eV/Å) | Fz (eV/Å) |
| --- | --- | --- | --- | --- | --- | --- |
| C1 | 1.16 | 5.42 | -1.85 | 0.00 | 0.00 | 0.00 |
| S2 | -0.30 | 4.89 | -0.93 | 0.00 | -0.01 | 0.01 |
| O3 | 0.11 | 4.75 | 0.48 | 0.00 | 0.00 | -0.01 |
| C4 | -0.37 | 3.26 | -1.62 | 0.00 | 0.01 | 0.00 |
| C5 | -0.23 | 2.20 | -0.81 | 0.00 | 0.00 | 0.01 |
| C6 | -0.32 | 0.83 | -1.27 | -0.01 | -0.02 | -0.02 |
| C7 | -0.14 | -0.26 | -0.50 | 0.00 | 0.01 | 0.00 |
| C8 | 0.22 | -0.25 | 0.91 | 0.00 | 0.01 | 0.01 |
| C9 | 0.27 | -1.31 | 1.73 | -0.02 | 0.01 | -0.01 |
| C10 | -0.10 | -2.70 | 1.41 | 0.01 | -0.06 | 0.01 |
| C11 | -1.21 | -3.04 | 0.63 | -0.09 | 0.02 | -0.07 |
| C12 | -1.49 | -4.38 | 0.40 | -1.97 | -0.79 | -1.37 |
| N13 | -0.76 | -5.39 | 0.89 | -0.14 | 0.08 | -0.10 |
| C14 | 0.29 | -5.06 | 1.65 | 0.00 | -0.01 | 0.00 |
| C15 | 0.65 | -3.75 | 1.94 | 0.02 | 0.01 | 0.02 |
| H16 | 1.98 | 4.75 | -1.59 | 0.00 | 0.01 | 0.00 |
| H17 | 0.95 | 5.39 | -2.91 | 0.00 | 0.00 | 0.01 |
| H18 | 1.37 | 6.44 | -1.53 | 0.00 | 0.00 | -0.01 |
| H19 | -0.58 | 3.19 | -2.68 | 0.00 | 0.00 | -0.01 |
| H20 | -0.05 | 2.41 | 0.24 | 0.00 | 0.00 | 0.00 |
| H21 | -0.54 | 0.69 | -2.32 | 0.01 | 0.00 | 0.02 |
| H22 | -0.24 | -1.23 | -0.97 | 0.00 | -0.01 | 0.00 |
| H23 | 0.52 | 0.70 | 1.33 | 0.00 | 0.00 | 0.00 |
| H24 | 0.65 | -1.16 | 2.73 | 0.01 | -0.01 | 0.00 |
| H25 | -1.86 | -2.28 | 0.23 | -0.01 | 0.01 | 0.00 |
| H26 | -2.43 | -4.69 | -0.26 | 2.19 | 0.72 | 1.53 |
| H27 | 0.86 | -5.89 | 2.05 | 0.00 | 0.01 | 0.00 |
| H28 | 1.50 | -3.56 | 2.57 | -0.01 | -0.01 | -0.01 |

NC(=O)[C@H]1C[C@@H]1/C=C/c1ccccc1:

Energy above the relaxed shape: 4.99 eV

| atom | x (Å) | y (Å) | z (Å) | Fx (eV/Å) | Fy (eV/Å) | Fz (eV/Å) |
| --- | --- | --- | --- | --- | --- | --- |
| N1 | 2.82 | 3.59 | -1.39 | 0.06 | -2.61 | -2.61 |
| C2 | 2.42 | 3.22 | -0.16 | 3.03 | -7.48 | -6.67 |
| O3 | 2.33 | 3.96 | 0.66 | -1.96 | 7.05 | 8.41 |
| C4 | 2.45 | 1.72 | 0.06 | 0.34 | -1.61 | -5.02 |
| C5 | 2.60 | 1.18 | 1.38 | 4.05 | -1.12 | 4.62 |
| C6 | 1.30 | 1.18 | 0.81 | -4.04 | 4.22 | 1.73 |
| C7 | 0.53 | 0.05 | 0.41 | 1.34 | -0.27 | -0.20 |
| C8 | -0.76 | -0.05 | 0.35 | -3.70 | 3.79 | 3.62 |
| C9 | -1.60 | -1.15 | 0.29 | -4.17 | -5.26 | -5.31 |
| C10 | -2.98 | -1.05 | -0.20 | -0.90 | 0.73 | 3.77 |
| C11 | -3.88 | -2.23 | -0.50 | 1.58 | 4.96 | 1.20 |
| C12 | -3.31 | -3.40 | -0.58 | 2.05 | -6.02 | -2.21 |
| C13 | -1.80 | -3.64 | -0.50 | -6.61 | 4.99 | 0.96 |
| C14 | -1.17 | -2.55 | -0.09 | 5.82 | 2.31 | 1.93 |
| H15 | 2.85 | 4.57 | -1.51 | 0.16 | 1.04 | -0.74 |
| H16 | 2.96 | 2.89 | -2.17 | -0.39 | 1.93 | 1.67 |
| H17 | 2.67 | 1.00 | -0.90 | -0.12 | 2.10 | 2.43 |
| H18 | 2.94 | 1.95 | 2.26 | -1.19 | -1.94 | -2.29 |
| H19 | 3.10 | 0.13 | 1.53 | -0.79 | 2.15 | -0.50 |
| H20 | 0.65 | 2.13 | 1.20 | 1.22 | -2.54 | -0.86 |
| H21 | 1.02 | -0.83 | 0.15 | 1.50 | -1.44 | -0.49 |
| H22 | -1.38 | 0.83 | 0.86 | 1.39 | -1.19 | -1.52 |
| H23 | -3.54 | -0.10 | 0.22 | 1.08 | -1.53 | -1.61 |
| H24 | -4.92 | -1.91 | -0.53 | 0.18 | -0.86 | -0.31 |
| H25 | -3.85 | -4.36 | -0.94 | 0.42 | 1.82 | 0.98 |
| H26 | -1.34 | -4.50 | -0.67 | 1.60 | -3.60 | -0.78 |
| H27 | -0.02 | -2.71 | 0.03 | -1.97 | 0.38 | -0.21 |

C=C[C@H](OC#N)C1CC1:

Energy above the relaxed shape: 3.25 eV

| atom | x (Å) | y (Å) | z (Å) | Fx (eV/Å) | Fy (eV/Å) | Fz (eV/Å) |
| --- | --- | --- | --- | --- | --- | --- |
| C1 | 1.55 | -1.53 | 1.23 | 4.28 | -4.77 | 4.52 |
| C2 | 0.34 | -1.18 | 1.16 | -3.91 | 3.90 | -5.20 |
| C3 | 0.18 | 0.18 | 0.16 | -6.83 | -4.18 | 7.15 |
| O4 | -0.49 | 1.06 | 1.24 | 1.33 | 2.06 | 1.80 |
| C5 | 0.30 | 1.56 | 2.21 | -2.51 | -2.13 | -3.37 |
| N6 | 0.94 | 1.90 | 3.09 | 1.21 | 0.83 | 1.49 |
| C7 | -0.98 | 0.06 | -0.74 | 2.70 | -1.03 | 0.90 |
| C8 | -0.36 | -0.17 | -2.07 | -5.02 | -3.08 | -3.32 |
| C9 | -1.02 | 1.08 | -1.74 | -1.53 | 4.83 | -2.56 |
| H10 | 2.40 | -0.93 | 1.11 | 0.83 | 1.18 | -1.06 |
| H11 | 1.90 | -2.42 | 1.93 | -0.98 | 1.29 | -1.59 |
| H12 | -0.65 | -1.65 | 1.24 | 0.73 | -0.20 | 0.67 |
| H13 | 1.05 | 0.62 | 0.04 | 4.46 | 2.04 | -1.95 |
| H14 | -1.87 | -0.42 | -0.39 | 0.25 | -0.16 | 0.05 |
| H15 | -1.01 | -0.82 | -2.78 | 1.14 | 0.97 | 1.18 |
| H16 | 0.62 | -0.36 | -2.31 | 2.63 | 0.11 | 0.17 |
| H17 | -2.13 | 1.27 | -2.21 | 3.22 | -0.22 | 1.01 |
| H18 | -0.28 | 1.98 | -1.67 | -1.98 | -1.45 | 0.12 |

C#CC/C=C/C=C/C=C/[SiH3]:

Energy above the relaxed shape: 0.51 eV

| atom | x (Å) | y (Å) | z (Å) | Fx (eV/Å) | Fy (eV/Å) | Fz (eV/Å) |
| --- | --- | --- | --- | --- | --- | --- |
| C1 | 0.31 | 1.96 | 4.43 | 0.02 | -0.06 | 0.08 |
| C2 | 0.13 | 2.62 | 3.43 | -0.19 | 0.23 | -0.20 |
| C3 | -0.08 | 3.41 | 2.22 | -2.70 | 1.54 | 0.30 |
| C4 | -0.14 | 2.60 | 0.95 | -0.16 | 0.15 | 0.12 |
| C5 | -0.03 | 1.27 | 0.88 | 0.00 | 0.00 | 0.01 |
| C6 | -0.09 | 0.53 | -0.37 | 0.02 | 0.02 | 0.04 |
| C7 | 0.03 | -0.81 | -0.45 | 0.00 | -0.02 | 0.00 |
| C8 | -0.04 | -1.54 | -1.69 | 0.00 | -0.03 | 0.00 |
| C9 | 0.08 | -2.88 | -1.79 | 0.00 | 0.03 | -0.01 |
| Si10 | -0.02 | -3.78 | -3.40 | 0.00 | -0.01 | 0.00 |
| H11 | 0.46 | 1.40 | 5.31 | 0.01 | 0.00 | 0.00 |
| H12 | -1.19 | 4.10 | 2.35 | 3.22 | -1.98 | -0.36 |
| H13 | 0.72 | 4.15 | 2.13 | -0.21 | 0.11 | 0.03 |
| H14 | -0.30 | 3.17 | 0.05 | 0.01 | 0.01 | -0.01 |
| H15 | 0.13 | 0.69 | 1.79 | -0.01 | -0.01 | 0.01 |
| H16 | -0.25 | 1.10 | -1.28 | 0.00 | 0.01 | -0.02 |
| H17 | 0.18 | -1.38 | 0.46 | 0.00 | 0.01 | -0.01 |
| H18 | -0.20 | -0.95 | -2.59 | 0.00 | 0.01 | 0.00 |
| H19 | 0.24 | -3.43 | -0.87 | 0.00 | -0.01 | 0.01 |
| H20 | 1.23 | -4.53 | -3.66 | -0.01 | 0.01 | 0.00 |
| H21 | -0.23 | -2.80 | -4.48 | 0.00 | 0.00 | 0.00 |
| H22 | -1.13 | -4.76 | -3.40 | 0.01 | 0.00 | 0.00 |